# Proton affinities (calculated, isolated molecules, 298.15 K, machine-learned potential, ±0.4 kcal/mol)

## FC(F)C1CCO1

ion formed: atom; proton affinity (kcal/mol)
- FC(F)C1CC[OH+]1: O; 189.7

## N#CC1CCO1

- [NH+]#CC1CCO1: N; 186.1
- N#CC1CC[OH+]1: O; 180.4

## Nc1ccc(C2CCO2)cc1

- [NH3+]c1ccc(C2CCO2)cc1: N; 212.1